**Electron affinities of radicals, computed (gas phase, 298.15 K, from a machine-learned potential, ±2 kJ/mol)**

| radical | anion | electron affinity (kJ/mol) |
| --- | --- | --- |
| CN(C)c1ccnc(C[O])n1 | CN(C)c1ccnc(C[O-])n1 | 181 |
| [C]#Cc1c[nH]c([N+](=O)[O-])n1 | [C-]#Cc1c[nH]c([N+](=O)[O-])n1 | 341 |
| C#CC1=C[N]C([N+](=O)[O-])=N1 | C#Cc1c[n-]c([N+](=O)[O-])n1 | 377 |